## Enthalpies of isomers, computed (gas phase, 298.15 K)

### C7H9NO4 (±0.01 eV)

| isomer | ΔH relative to the lowest isomer listed (eV) |
| --- | --- |
| O=C[C@H]1CCC(=O)[C@H]([N+](=O)[O-])C1 | 0.000 |
| O=C[C@H]1CCC(=O)[C@@H]([N+](=O)[O-])C1 | 0.038 |

### C5H10N2 (±0.014 eV)

| isomer | ΔH relative to the lowest isomer listed (eV) |
| --- | --- |
| C[C@H](C#N)CCN | 0.000 |
| NC=C=CCCN | 1.631 |

### C12H11Cl (±0.01 eV)

| isomer | ΔH relative to the lowest isomer listed (eV) |
| --- | --- |
| Cl[C@@H]1C=C[C@H](c2ccccc2)C=C1 | 0.000 |
| Cl[C@@H]1C=C[C@@H](c2ccccc2)C=C1 | 0.017 |

### C12H19NO2S (±0.011 eV)

| isomer | ΔH relative to the lowest isomer listed (eV) |
| --- | --- |
| O/N=C/[C@H]1O[C@H]2CC[C@H]2S[C@H]2CCCC[C@@H]12 | 0.000 |
| O/N=C/[C@H]1O[C@@H]2CC[C@@H]2S[C@H]2CCCC[C@H]12 | 0.130 |
| O/N=C/[C@H]1O[C@H]2CC[C@@H]2S[C@@H]2CCCC[C@H]12 | 0.235 |
| O/N=C/[C@H]1O[C@@H]2CC[C@H]2S[C@@H]2CCCC[C@H]12 | 0.290 |

### C9H19N (±0.009 eV)

| isomer | ΔH relative to the lowest isomer listed (eV) |
| --- | --- |
| CC(C)(C)[C@H]1CC[C@H](N)C1 | 0.000 |
| CC(C)(C)[C@H]1CC[C@@H](N)C1 | 0.024 |

### C12H13NO3 (±0.03 eV)

| isomer | ΔH relative to the lowest isomer listed (eV) |
| --- | --- |
| CC(=O)CC(=O)c1cccc(NC(C)=O)c1 | 0.000 |
| C=CCOC(=O)c1cccc(NC(C)=O)c1 | 0.374 |
| COC(=O)[C@H](CO)Cc1ccc(C#N)cc1 | 0.553 |
| C=C[C@H](NC(=O)c1ccccc1)C(=O)OC | 0.565 |
| Cc1ccc([C@H](O)/C=C/C(=O)C(N)=O)cc1 | 0.642 |
| O=C1NC(=O)[C@H](C2CCC2)[C@H]1c1ccco1 | 0.955 |
| COc1ccc([C@](O)(C#N)CC(C)=O)cc1 | 1.309 |
| CC(=O)COCOCc1ccc(C#N)cc1 | 1.619 |
| C=CO[C@H](/C=C/C(N)=O)Oc1ccccc1 | 1.770 |
| C=C[C@H](O/C=C\Oc1ccccc1)C(N)=O | 2.070 |
| COc1ccc([C@H]2C(=O)N[C@H]2[C@@H]2CO2)cc1 | 2.480 |
| CC/C=C/C(=O)Cc1ccc([N+](=O)[O-])cc1 | 3.649 |

### C13H16F2N2 (±0.012 eV)

| isomer | ΔH relative to the lowest isomer listed (eV) |
| --- | --- |
| FC(F)/C(=C/N1CCCCC1)c1ccccn1 | 0.000 |
| FC(F)/C(=C\N1CCCCC1)c1ccccn1 | 0.016 |

### C7H13NO (±0.008 eV)

| isomer | ΔH relative to the lowest isomer listed (eV) |
| --- | --- |
| C=CCOC/C=C/CN | 0.000 |
| C=CCOC/C=C\CN | 0.049 |